Enthalpies of homolysis, computed (isolated molecules, 298.15 K, some bonds left out, from a machine-learned potential, ±0.02 eV)

O=[N+]([O-])c1nnn[nH]1:

bond	radicals formed	enthalpy of homolysis (eV)
C-N	O=[N+][O-] + [c]1nnn[nH]1	2.991
N-H	O=[N+]([O-])C1=NN=N[N]1 + [H]	4.976

O=[N+]([O-])c1nnsc1Cl:

bond	radicals formed	enthalpy of homolysis (eV)
C-N	O=[N+][O-] + Clc1[c]nns1	2.906
C-Cl	O=[N+]([O-])c1[c]snn1 + [Cl]	4.112

O=[N+]([O-])c1noc(Cl)n1:

bond	radicals formed	enthalpy of homolysis (eV)
C-N	O=[N+][O-] + Clc1n[c]no1	2.850
C-Cl	O=[N+]([O-])c1n[c]on1 + [Cl]	4.330

O=[N+]([O-])c1nsc(F)n1:

bond	radicals formed	enthalpy of homolysis (eV)
C-N	O=[N+][O-] + Fc1n[c]ns1	2.764
C-F	O=[N+]([O-])c1n[c]sn1 + [F]	5.372

O=[N+]([O-])c1nscc1O:

bond	radicals formed	enthalpy of homolysis (eV)
O-H	[O]c1csnc1[N+](=O)[O-] + [H]	4.120
C-O	O=[N+]([O-])c1[c]csn1 + [OH]	5.094
C-H	O=[N+]([O-])c1ns[c]c1O + [H]	5.163